## Calculated vibrations (gas phase, harmonic)

### COCC[C@@H](O)S, C4H10O2S

Vibrational wavenumbers, cm⁻¹: 52, 100, 162, 209, 230, 257, 296, 355, 376, 438, 571, 578, 713, 817, 866, 947, 974, 1059, 1073, 1140, 1169, 1190, 1219, 1252, 1279, 1291, 1337, 1389, 1433, 1466, 1478, 1488, 1501, 1513, 1530, 2718, 2997, 3008, 3033, 3056, 3069, 3107, 3108, 3148, 3724
Zero-point energy: 375 kJ/mol
Entropy at 298.15 K (vibrations below 60 cm^-1 counted as 60): 384.0 J/(mol K)
Rotational constants (GHz): 3.151, 1.321, 1.252

### O=C(OCO[C@@H]1CCC[C@@H]2CCCC[C@@H]2C1)c1n[nH]c([N+](=O)[O-])n1, C15H22N4O5

Vibrational wavenumbers, cm⁻¹: 10, 14, 25, 56, 63, 74, 93, 102, 119, 143, 165, 181, 205, 243, 259, 278, 286, 294, 306, 330, 362, 377, 386, 411, 442, 467, 480, 491, 499, 514, 543, 566, 616, 622, 630, 661, 698, 758, 778, 809, 814, 817, 823, 842, 853, 869, 872, 902, 919, 930, 952, 972, 982, 997, 1005, 1012, 1037, 1059, 1066, 1084, 1094, 1106, 1115, 1135, 1146, 1150, 1173, 1178, 1186, 1198, 1230, 1245, 1252, 1265, 1277, 1280, 1287, 1301, 1309, 1327, 1337, 1350, 1360, 1365, 1368, 1376, 1379, 1385, 1389, 1395, 1397, 1403, 1407, 1423, 1425, 1439, 1485, 1490, 1492, 1492, 1495, 1498, 1499, 1506, 1507, 1513, 1516, 1565, 1622, 1804, 2993, 3009, 3010, 3013, 3014, 3020, 3023, 3026, 3031, 3032, 3048, 3058, 3064, 3065, 3070, 3075, 3076, 3076, 3081, 3093, 3170, 3648
Zero-point energy: 1010 kJ/mol
Entropy at 298.15 K (vibrations below 60 cm^-1 counted as 60): 631.6 J/(mol K)
Rotational constants (GHz): 0.356, 0.150, 0.116